Computed geometry (gas phase, Å, at the energy minimum)

**COC(=O)C(=O)/C=C/[C@@H](O)[N+](=O)[O-], C6H7NO6**

Rotational constants (GHz): 2.112, 0.307, 0.284

20
COC(=O)C(=O)/C=C/[C@@H](O)[N+](=O)[O-] C6H7NO6
C 1.226 -0.342 -4.248
O 0.458 0.298 -3.218
C 0.554 -0.276 -2.030
O 1.214 -1.251 -1.771
C -0.290 0.449 -0.973
O -0.909 1.448 -1.247
C -0.268 -0.177 0.371
C -0.959 0.381 1.366
C -0.998 -0.206 2.745
O -0.180 -1.284 2.961
N -0.610 0.933 3.694
O -1.463 1.766 3.927
O 0.540 0.936 4.100
H 0.892 -1.368 -4.377
H 1.047 0.240 -5.143
H 2.280 -0.337 -3.985
H 0.302 -1.083 0.506
H -1.537 1.282 1.197
H -2.015 -0.462 3.034
H 0.717 -0.948 3.090

**COC(=O)C(=O)/C=C\[C@@H](O)[N+](=O)[O-], C6H7NO6**

Rotational constants (GHz): 1.892, 0.376, 0.359

20
COC(=O)C(=O)/C=C\[C@@H](O)[N+](=O)[O-] C6H7NO6
C -0.616 2.072 3.512
O -0.853 1.250 2.358
C 0.241 0.897 1.708
O 1.369 1.200 2.007
C -0.086 0.022 0.486
O -1.239 -0.292 0.272
C 1.091 -0.335 -0.325
C 1.132 -1.060 -1.455
C 0.026 -1.753 -2.213
O -1.034 -2.241 -1.525
N -0.419 -0.714 -3.275
O 0.358 -0.537 -4.200
O -1.468 -0.135 -3.089
H -0.117 2.991 3.216
H -1.596 2.279 3.923
H 0.003 1.539 4.227
H 2.019 0.075 0.043
H 2.099 -1.156 -1.931
H 0.450 -2.550 -2.818
H -1.359 -1.552 -0.920

**COC(=O)C(=O)/C=C/[C@@H](O)c1ccc(Cl)cc1, C12H11ClO4**

Rotational constants (GHz): 1.002, 0.137, 0.132

28
COC(=O)C(=O)/C=C/[C@@H](O)c1ccc(Cl)cc1 C12H11ClO4
C -3.059 4.157 -2.960
O -3.024 3.026 -2.081
C -1.861 2.389 -2.063
O -0.890 2.696 -2.709
C -1.874 1.190 -1.103
O -2.808 1.017 -0.353
C -0.682 0.324 -1.182
C -0.604 -0.758 -0.402
C 0.550 -1.707 -0.385
O 1.472 -1.312 -1.384
C 1.185 -1.739 0.991
C 1.069 -2.858 1.806
C 1.656 -2.884 3.068
C 2.367 -1.775 3.501
Cl 3.113 -1.800 5.062
C 2.495 -0.644 2.702
C 1.898 -0.630 1.450
H -2.851 3.845 -3.980
H -4.062 4.558 -2.875
H -2.320 4.893 -2.654
H 0.098 0.582 -1.881
H -1.414 -0.975 0.285
H 0.162 -2.711 -0.600
H 2.256 -1.858 -1.294
H 0.519 -3.723 1.458
H 1.571 -3.752 3.705
H 3.051 0.208 3.063
H 1.986 0.243 0.817